# Vibrations, computed (isolated molecules, harmonic)

## CC/C=C/c1cnnnc1, C7H9N3

Harmonic vibrations (cm^-1): 12, 82, 95, 132, 218, 244, 319, 344, 367, 442, 516, 645, 673, 777, 787, 844, 871, 922, 940, 952, 975, 993, 1039, 1074, 1090, 1099, 1158, 1205, 1257, 1283, 1325, 1342, 1368, 1397, 1409, 1416, 1490, 1507, 1514, 1563, 1613, 1706, 3034, 3042, 3081, 3120, 3127, 3141, 3149, 3178, 3190
Zero-point energy: 401.2 kJ/mol
Entropy at 298.15 K (vibrations below 60 cm^-1 counted as 60): 404.5 J/(mol K)
Rotational constants (GHz): 4.566, 0.578, 0.529

## CC/C=C\c1cnnnc1, C7H9N3

Harmonic vibrations (cm^-1): 43, 79, 128, 175, 212, 263, 324, 374, 395, 482, 567, 671, 687, 760, 787, 811, 834, 900, 948, 953, 985, 1001, 1036, 1066, 1090, 1095, 1133, 1203, 1246, 1274, 1303, 1346, 1386, 1398, 1416, 1451, 1501, 1506, 1518, 1553, 1614, 1695, 3040, 3046, 3094, 3118, 3126, 3146, 3167, 3182, 3200
Zero-point energy: 402.7 kJ/mol
Entropy at 298.15 K (vibrations below 60 cm^-1 counted as 60): 397.2 J/(mol K)
Rotational constants (GHz): 3.072, 0.806, 0.669

## CC(C)(CO)c1nccnc1[Si](C)(C)C, C11H20N2OSi

Harmonic vibrations (cm^-1): 26, 69, 89, 119, 122, 148, 160, 170, 172, 200, 205, 216, 222, 235, 242, 245, 272, 303, 306, 337, 360, 374, 438, 478, 537, 558, 572, 609, 635, 654, 691, 693, 710, 774, 780, 808, 829, 863, 866, 870, 875, 888, 911, 957, 986, 988, 1033, 1081, 1088, 1105, 1156, 1170, 1198, 1200, 1236, 1266, 1286, 1290, 1300, 1334, 1388, 1397, 1400, 1417, 1438, 1454, 1457, 1462, 1463, 1465, 1474, 1479, 1491, 1497, 1505, 1511, 1520, 1569, 1592, 3027, 3027, 3028, 3031, 3038, 3044, 3084, 3100, 3104, 3106, 3111, 3119, 3120, 3140, 3142, 3155, 3173, 3175, 3191, 3772
Zero-point energy: 777.4 kJ/mol
Entropy at 298.15 K (vibrations below 60 cm^-1 counted as 60): 554.8 J/(mol K)
Rotational constants (GHz): 0.751, 0.445, 0.337

## O=S(=O)(c1nccc2nccnc12)[C@H]1CC[C@H]2OCC[C@H]21, C14H15N3O3S

Harmonic vibrations (cm^-1): 29, 44, 57, 76, 87, 146, 157, 169, 175, 189, 216, 266, 290, 304, 307, 392, 393, 431, 448, 469, 518, 520, 555, 563, 585, 591, 625, 634, 685, 694, 756, 775, 814, 821, 843, 865, 870, 885, 897, 900, 916, 956, 963, 976, 991, 1001, 1009, 1011, 1039, 1050, 1054, 1081, 1104, 1129, 1144, 1166, 1177, 1183, 1213, 1227, 1244, 1252, 1270, 1270, 1284, 1295, 1321, 1324, 1335, 1344, 1348, 1357, 1361, 1375, 1384, 1396, 1406, 1434, 1465, 1484, 1498, 1509, 1515, 1525, 1600, 1615, 1635, 2994, 3025, 3053, 3073, 3083, 3086, 3105, 3123, 3123, 3138, 3141, 3171, 3186, 3197, 3218
Zero-point energy: 747.6 kJ/mol
Entropy at 298.15 K (vibrations below 60 cm^-1 counted as 60): 549.2 J/(mol K)
Rotational constants (GHz): 0.802, 0.172, 0.150